Heats of reaction, calculated (isolated molecules, 298.15 K, ±3 kJ/mol)

reaction,heat of reaction (kJ/mol),Gibbs energy of reaction (kJ/mol)
N#Cc1cnccc1C(=O)O + C (methane) ⇌ C#N (hydrogen cyanide) + Cc1cnccc1C(=O)O,16,15
N#Cc1cnccc1C(=O)O + C (methane) ⇌ Cc1ccncc1C#N + O=CO (formic acid),8,-3
N#Cc1cnccc1C(=O)O + O[N+](=O)[O-] (nitric acid) ⇌ N#Cc1cnc([N+](=O)[O-])cc1C(=O)O + O (water),-106,-100
N#Cc1cnccc1C(=O)O + O (water) ⇌ NC(=O)c1cnccc1C(=O)O,-82,-32
N#Cc1cnccc1C(=O)O + ClCl (chlorine) ⇌ N#Cc1cncc(Cl)c1C(=O)O + Cl (hydrogen chloride),-99,-99
N#Cc1cnccc1C(=O)O + CO (methanol) ⇌ COC(=O)c1ccncc1C#N + O (water),-27,-22
N#Cc1cnccc1C(=O)O + CN (methylamine) ⇌ CNC(=O)c1ccncc1C#N + O (water),-44,-40
N#Cc1cnccc1C(=O)O ⇌ N#Cc1cccnc1 (3-cyanopyridine) + O=C=O (carbon dioxide),-41,-86
N#Cc1cnccc1C(N)=O + C (methane) ⇌ C#N (hydrogen cyanide) + Cc1cnccc1C(N)=O,30,27
N#Cc1cnccc1C(N)=O + O (water) ⇌ NC(=O)c1ccncc1C(N)=O,-79,-31
N#Cc1cnccc1C(N)=O + ClCl (chlorine) ⇌ N#Cc1cnc(Cl)cc1C(N)=O + Cl (hydrogen chloride),-123,-121
N#Cc1cnccc1C(N)=O + ClCl (chlorine) ⇌ N#Cc1c(C(N)=O)ccnc1Cl + Cl (hydrogen chloride),-118,-116
N#Cc1cnccc1C(N)=O + O[N+](=O)[O-] (nitric acid) ⇌ N#Cc1cnc([N+](=O)[O-])cc1C(N)=O + O (water),-104,-99
N#Cc1cnccc1C(N)=O + O (water) ⇌ N (ammonia) + N#Cc1cnccc1C(=O)O,17,17
N#Cc1cnccc1C(N)=O + C (methane) ⇌ Cc1ccncc1C#N + NC=O (formamide),18,5
N#Cc1cnccc1C(N)=O + O[N+](=O)[O-] (nitric acid) ⇌ N#Cc1cncc([N+](=O)[O-])c1C(N)=O + O (water),-83,-79
N#Cc1cnccc1C1CC1 + ClCl (chlorine) ⇌ N#Cc1cnc(Cl)cc1C1CC1 + Cl (hydrogen chloride),-133,-132
N#Cc1cnccc1C1CC1 + O[N+](=O)[O-] (nitric acid) ⇌ N#Cc1cncc([N+](=O)[O-])c1C1CC1 + O (water),-100,-95
N#Cc1cnccc1C1CC1 + ClCl (chlorine) ⇌ N#Cc1cnccc1C1CC1Cl + Cl (hydrogen chloride),-115,-113
N#Cc1cnccc1C1CC1 + O (water) ⇌ NC(=O)c1cnccc1C1CC1,-71,-25
N#Cc1cnccc1C1CC1 + [H][H] (hydrogen) ⇌ CC(C)c1ccncc1C#N,-157,-126
N#Cc1cnccc1C1CC1 + ClCl (chlorine) ⇌ N#Cc1cncc(Cl)c1C1CC1 + Cl (hydrogen chloride),-113,-113
N#Cc1cnccc1C1CC1 + [H][H] (hydrogen) ⇌ CCCc1ccncc1C#N,-156,-126
N#Cc1cnccc1C1CC1 + O[N+](=O)[O-] (nitric acid) ⇌ N#Cc1c(C2CC2)ccnc1[N+](=O)[O-] + O (water),-101,-97
N#Cc1cnccc1Cc1ccccc1 + O[N+](=O)[O-] (nitric acid) ⇌ N#Cc1cnccc1Cc1cccc([N+](=O)[O-])c1 + O (water),-127,-120
N#Cc1cnccc1Cc1ccccc1 + O[N+](=O)[O-] (nitric acid) ⇌ N#Cc1cnc([N+](=O)[O-])cc1Cc1ccccc1 + O (water),-113,-106
N#Cc1cnccc1Cc1ccccc1 + C (methane) ⇌ C#N (hydrogen cyanide) + Cc1cnccc1Cc1ccccc1,34,31
N#Cc1cnccc1Cc1ccccc1 + ClCl (chlorine) ⇌ N#Cc1cncc(Cl)c1Cc1ccccc1 + Cl (hydrogen chloride),-116,-112
N#Cc1cnccc1Cc1ccccc1 + ClCl (chlorine) ⇌ N#Cc1cnccc1Cc1ccc(Cl)cc1 + Cl (hydrogen chloride),-122,-119
N#Cc1cnccc1Cc1ccccc1 + ClCl (chlorine) ⇌ N#Cc1cnccc1C(Cl)c1ccccc1 + Cl (hydrogen chloride),-112,-109
N#Cc1cnccc1Cc1ccccc1 + C (methane) ⇌ Cc1ccccc1 (toluene) + Cc1ccncc1C#N,10,-6
N#Cc1cnccc1Cc1ccccc1 + O (water) ⇌ NC(=O)c1cnccc1Cc1ccccc1,-73,-24
N#Cc1cnccc1Cl + O[N+](=O)[O-] (nitric acid) ⇌ N#Cc1c(Cl)ccnc1[N+](=O)[O-] + O (water),-86,-82
N#Cc1cnccc1Cl + O[N+](=O)[O-] (nitric acid) ⇌ N#Cc1cnc([N+](=O)[O-])cc1Cl + O (water),-105,-99
N#Cc1cnccc1Cl + C (methane) ⇌ C#N (hydrogen cyanide) + Cc1cnccc1Cl,18,16
N#Cc1cnccc1Cl + ClCl (chlorine) ⇌ N#Cc1c(Cl)ccnc1Cl + Cl (hydrogen chloride),-118,-116
N#Cc1cnccc1Cl + O (water) ⇌ NC(=O)c1cnccc1Cl,-74,-26
N#Cc1cnccc1Cl + ClCl (chlorine) ⇌ N#Cc1cnc(Cl)cc1Cl + Cl (hydrogen chloride),-123,-121
N#Cc1cnccc1N + ClCl (chlorine) ⇌ N#Cc1cnc(Cl)cc1N + Cl (hydrogen chloride),-127,-125
N#Cc1cnccc1N + O[N+](=O)[O-] (nitric acid) ⇌ N#Cc1cnc([N+](=O)[O-])cc1N + O (water),-115,-110
N#Cc1cnccc1N + O[N+](=O)[O-] (nitric acid) ⇌ N#Cc1c(N)ccnc1[N+](=O)[O-] + O (water),-99,-95
N#Cc1cnccc1N + ClCl (chlorine) ⇌ N#Cc1cncc(Cl)c1N + Cl (hydrogen chloride),-121,-119
N#Cc1cnccc1N + O (water) ⇌ NC(=O)c1cnccc1N,-83,-34
N#Cc1cnccc1N + C (methane) ⇌ C#N (hydrogen cyanide) + Cc1cnccc1N,41,40
N#Cc1cnccc1O + O (water) ⇌ NC(=O)c1cnccc1O,-102,-54
N#Cc1cnccc1O + O[N+](=O)[O-] (nitric acid) ⇌ N#Cc1c(O)ccnc1[N+](=O)[O-] + O (water),-96,-90
N#Cc1cnccc1O + ClCl (chlorine) ⇌ N#Cc1cnc(Cl)cc1O + Cl (hydrogen chloride),-124,-122
N#Cc1cnccc1O + ClCl (chlorine) ⇌ N#Cc1c(O)ccnc1Cl + Cl (hydrogen chloride),-121,-119
N#Cc1cnccc1O + C (methane) ⇌ C#N (hydrogen cyanide) + Cc1cnccc1O,35,32
N#Cc1cnccc1O + O[N+](=O)[O-] (nitric acid) ⇌ N#Cc1cnc([N+](=O)[O-])cc1O + O (water),-108,-103
N#Cc1cnccc1[N+](=O)[O-] + ClCl (chlorine) ⇌ N#Cc1cncc(Cl)c1[N+](=O)[O-] + Cl (hydrogen chloride),-95,-95
N#Cc1cnccc1[N+](=O)[O-] + ClCl (chlorine) ⇌ N#Cc1cnc(Cl)cc1[N+](=O)[O-] + Cl (hydrogen chloride),-120,-118
N#Cc1cnccc1[N+](=O)[O-] + 3 [H][H] (hydrogen) ⇌ N#Cc1cnccc1N + 2 O (water),-518,-505
N#Cc1cnccc1[N+](=O)[O-] + O (water) ⇌ NC(=O)c1cnccc1[N+](=O)[O-],-81,-34
N#Cc1cnccc1[N+](=O)[O-] + C (methane) ⇌ C#N (hydrogen cyanide) + Cc1cnccc1[N+](=O)[O-],8,6
N#Cc1cnccc1[N+](=O)[O-] + O[N+](=O)[O-] (nitric acid) ⇌ N#Cc1cncc([N+](=O)[O-])c1[N+](=O)[O-] + O (water),-71,-66
N#Cc1cnccc1[N+](=O)[O-] + O[N+](=O)[O-] (nitric acid) ⇌ N#Cc1c([N+](=O)[O-])ccnc1[N+](=O)[O-] + O (water),-80,-75
NC(=O)c1ccncc1Br + ClCl (chlorine) ⇌ NC(=O)c1ccnc(Cl)c1Br + Cl (hydrogen chloride),-116,-114
NC(=O)c1ccncc1Br + ClCl (chlorine) ⇌ NC(=O)c1cc(Cl)ncc1Br + Cl (hydrogen chloride),-123,-121
NC(=O)c1ccncc1Br + Cl (hydrogen chloride) ⇌ NC(=O)c1ccncc1Cl + Br (hydrogen bromide),3,3
NC(=O)c1ccncc1Br + O (water) ⇌ N (ammonia) + O=C(O)c1ccncc1Br,13,14
NC(=O)c1ccncc1Br + C (methane) ⇌ Cc1ccncc1Br + NC=O (formamide),13,2
NC(=O)c1ccncc1Br + O[N+](=O)[O-] (nitric acid) ⇌ NC(=O)c1ccnc([N+](=O)[O-])c1Br + O (water),-95,-90
NC(=O)c1ccncc1Br + O[N+](=O)[O-] (nitric acid) ⇌ NC(=O)c1c(Br)cncc1[N+](=O)[O-] + O (water),-96,-90
NC(=O)c1ccncc1C1CC1 + ClCl (chlorine) ⇌ NC(=O)c1ccncc1C1(Cl)CC1 + Cl (hydrogen chloride),-125,-123
NC(=O)c1ccncc1C1CC1 + [H][H] (hydrogen) ⇌ CC(C)c1cnccc1C(N)=O,-154,-123
NC(=O)c1ccncc1C1CC1 + ClCl (chlorine) ⇌ NC(=O)c1ccnc(Cl)c1C1CC1 + Cl (hydrogen chloride),-125,-124
NC(=O)c1ccncc1C1CC1 + ClCl (chlorine) ⇌ NC(=O)c1ccncc1C1CC1Cl + Cl (hydrogen chloride),-122,-120
NC(=O)c1ccncc1C1CC1 + O[N+](=O)[O-] (nitric acid) ⇌ NC(=O)c1ccnc([N+](=O)[O-])c1C1CC1 + O (water),-113,-109
NC(=O)c1ccncc1C1CC1 + ClCl (chlorine) ⇌ NC(=O)c1cc(Cl)ncc1C1CC1 + Cl (hydrogen chloride),-129,-129
NC(=O)c1ccncc1C1CC1 + [H][H] (hydrogen) ⇌ CCCc1cnccc1C(N)=O,-155,-125
NC(=O)c1ccncc1C1CC1 + O (water) ⇌ N (ammonia) + O=C(O)c1ccncc1C1CC1,5,4
NC(=O)c1ccncc1Cl + O[N+](=O)[O-] (nitric acid) ⇌ NC(=O)c1c(Cl)cncc1[N+](=O)[O-] + O (water),-94,-89
NC(=O)c1ccncc1Cl + C (methane) ⇌ Cc1ccncc1Cl + NC=O (formamide),14,3
NC(=O)c1ccncc1Cl + O[N+](=O)[O-] (nitric acid) ⇌ NC(=O)c1cc([N+](=O)[O-])ncc1Cl + O (water),-110,-105
NC(=O)c1ccncc1Cl + ClCl (chlorine) ⇌ NC(=O)c1ccnc(Cl)c1Cl + Cl (hydrogen chloride),-117,-115
NC(=O)c1ccncc1Cl + ClCl (chlorine) ⇌ NC(=O)c1cc(Cl)ncc1Cl + Cl (hydrogen chloride),-123,-121
NC(=O)c1ccncc1Cl + O (water) ⇌ N (ammonia) + O=C(O)c1ccncc1Cl,15,15
NC(=O)c1ccncc1N + O[N+](=O)[O-] (nitric acid) ⇌ NC(=O)c1cc([N+](=O)[O-])ncc1N + O (water),-128,-123
NC(=O)c1ccncc1N + O[N+](=O)[O-] (nitric acid) ⇌ NC(=O)c1c(N)cncc1[N+](=O)[O-] + O (water),-96,-90
NC(=O)c1ccncc1N + ClCl (chlorine) ⇌ NC(=O)c1c(N)cncc1Cl + Cl (hydrogen chloride),-109,-107
NC(=O)c1ccncc1N + C (methane) ⇌ Cc1ccncc1N + NC=O (formamide),40,28
NC(=O)c1ccncc1N + ClCl (chlorine) ⇌ NC(=O)c1ccnc(Cl)c1N + Cl (hydrogen chloride),-135,-132
NC(=O)c1ccncc1N + O (water) ⇌ N (ammonia) + Nc1cnccc1C(=O)O,1,2